## Geometry (calculated, isolated molecules, Å, at the energy minimum)

21
C6H10BNO3
O 2.3457 2.0173 0.7563
H -1.3010 -0.5671 -2.1202
N 0.2388 0.9245 0.4583
C -0.4675 -0.6461 -1.4205
H -2.4815 1.9545 1.9781
H 0.3941 -2.0716 0.7740
C -0.7470 0.2399 -0.2485
H 3.2950 1.9019 0.6904
C -1.7387 1.4925 1.3518
O 0.7408 -2.3047 -0.0914
H -1.2471 -2.4980 -0.6347
B 1.6921 0.9162 0.2913
H 0.1948 2.3214 2.0711
H 0.4247 -0.3124 -1.9508
C -0.3113 -2.1127 -1.0408
H -0.0414 -2.7065 -1.9115
O 2.3861 -0.1031 -0.2629
C -1.9641 0.5740 0.2859
C -0.3914 1.6972 1.4217
H -2.9162 0.2224 -0.0762
H 1.8948 -0.9396 -0.3213

Structure: OCCc1cccn1B(O)O